**Computed acidities (isolated molecules, 298.15 K, from a machine-learned potential, ±2 kJ/mol)**

**N#Cc1csc(C(=O)O)n1**

ion formed,atom,deprotonation enthalpy (kJ/mol)
N#Cc1csc(C(=O)[O-])n1,O,1356.7

**N#Cc1csc(C(N)=O)n1**

ion formed,atom,deprotonation enthalpy (kJ/mol)
N#Cc1csc(C([NH-])=O)n1,N,1440.6